## Tautomeric equilibria, calculated (isolated molecules, 298.15 K, ±3 kJ/mol)

tautomer A: tautomer B | ΔH (A to B) (kJ/mol) | ΔG (A to B) (kJ/mol)
- CC(C)c1cc(CCc2ccccc2)ccc1Oc1nnc[nH]1: CC(C)c1cc(CCc2ccccc2)ccc1Oc1nc[nH]n1 | -18 | -18
- CC(C)c1cc(CCc2ccccc2)ccc1Oc1nnc[nH]1: CC(C)c1cc(CCc2ccccc2)ccc1Oc1ncn[nH]1 | -21 | -19
- CC(C)c1cc(O)ccc1Oc1[nH]nnc1S: CC(C)c1cc(O)ccc1Oc1n[nH][nH]c1=S | 36 | 38
- CC(C)c1cc(O)ccc1Oc1[nH]nnc1S: CC(C)c1cc(O)ccc1Oc1n[nH]nc1S | -23 | -25
- CC(C)c1cc(O)ccc1Oc1[nH]nnc1S: CC(C)C1=C(Oc2[nH]nnc2S)C=CC(=O)C1 | 71 | 68
- CC(C)c1cc(O)ccc1Oc1[nH]nnc1S: CC(C)=C1CC(O)=CC=C1Oc1nn[nH]c1S | 109 | 105
- CC(C)c1cc[nH]c1C=NO: CC(C)C1C=CN=C1C=NO | 74 | 73
- CC(C)c1cc[nH]c1C=NO: CC(C)c1cc[nH]c1CN=O | 88 | 84
- CC(C)c1cc[nH]c1C=NO: CC(C)C1C=CNC1=CN=O | 112 | 113
- CC(C)c1cc[nH]c1C=NO: CC(C)C1C=CN=C1CN=O | 153 | 149
- CC(C)c1ccc2noc(NC(=O)c3ncccn3)c2c1: CC(C)c1ccc2noc(N=C(O)c3ncccn3)c2c1 | 39 | 40
- CC(C)c1ccc2noc(NC(=O)c3ncccn3)c2c1: CC(C)C1=CC2C(=NOC2=NC(=O)c2ncccn2)C=C1 | 139 | 137
- CC(C)c1ccc2noc(NC(=O)c3ncccn3)c2c1: CC(C)c1ccc2[nH]oc(=NC(=O)c3ncccn3)c2c1 | 55 | 55
- CC(C)c1ccccc1C(=O)Nc1nnns1: CC(C)c1ccccc1C(=O)N=c1[nH]nns1 | 43 | 46
- CC(C)c1ccccc1C(=O)Nc1nnns1: CC(C)c1ccccc1C(=O)N=c1nn[nH]s1 | 125 | 122
- CC(C)c1ccccc1C(=O)Nc1nnns1: CC(C)c1ccccc1C(O)=Nc1nnns1 | 35 | 36